**Geometry (computed, isolated molecules, Å, at the energy minimum)**

53
C18H32N2O
H -0.36 0.75 2.43
H -0.49 3.26 0.10
H 1.64 1.81 -2.24
C 1.18 -0.07 -1.37
C -2.42 3.19 -0.83
H 1.45 1.91 -0.52
C 3.87 -3.27 0.12
H -0.85 -0.63 -1.04
C -3.20 3.79 0.33
H 1.38 -4.15 -0.28
C -1.45 1.45 0.71
N 2.80 -2.65 -0.64
H 3.97 -2.74 -2.35
H 0.36 -2.58 -1.95
H 2.27 -2.44 -2.66
H 1.14 -1.08 2.69
H -1.63 2.83 2.36
C 0.31 -2.40 -0.87
H -2.18 3.97 -1.55
H 0.38 -3.22 1.68
H -3.06 2.46 -1.34
H 2.16 -0.78 1.29
H 2.80 -4.07 -2.22
C -0.22 0.78 1.34
H -4.16 4.18 0.00
C 0.03 -0.66 0.90
H -2.63 4.61 0.77
N -3.44 2.78 1.34
C 2.96 -3.00 -2.04
C 1.48 -3.06 -0.13
H -2.59 1.35 2.55
C -1.13 2.50 -0.37
H 2.17 -0.33 -1.02
H -2.09 0.68 0.26
C -4.68 2.39 1.71
H 4.82 -3.03 -0.36
H 3.78 -4.37 0.16
O -4.94 1.50 2.49
H -0.59 -2.91 -0.53
H -0.37 2.82 -2.31
H -0.85 -1.23 1.23
C -2.26 2.10 1.84
C 1.24 -1.26 1.62
H 2.10 -3.23 1.94
H -1.02 1.22 -2.10
H 1.13 -0.42 -2.41
C -0.40 1.98 -1.62
H 3.91 -2.88 1.14
H -5.46 2.98 1.20
C 1.02 1.46 -1.41
C 0.13 -0.89 -0.61
C 1.31 -2.76 1.35
H 0.67 1.39 1.19
SMILES: CN(C)[C@H]1CC[C@H]2C[C@H]3CN(C=O)CC[C@@H]3CCC[C@H]2C1

53
C18H32N2O
H 1.31 -3.84 4.80
H -0.88 1.39 -2.69
C -1.08 2.90 -1.15
H -2.68 -0.11 -1.68
C 1.04 -0.74 1.85
H 2.92 -1.94 -0.81
C -0.94 -0.03 -0.43
H -1.34 -0.60 0.42
C 2.08 -1.36 -0.42
H -1.86 3.65 -0.99
C -2.13 0.65 -1.12
C 2.86 -2.65 3.15
H 1.49 1.35 1.69
H 2.09 -0.07 3.61
H 0.34 -2.62 -0.09
C 2.65 -2.66 1.64
H -3.84 0.53 -3.17
C -1.67 1.79 -2.03
H -1.91 4.22 -3.11
H -1.44 2.32 0.90
C -2.25 3.39 -3.71
H 1.87 -3.38 1.39
O -0.16 -2.47 5.09
N 1.69 -2.10 3.80
C 0.90 -2.84 4.61
C -3.31 1.28 -3.74
H -3.06 3.75 -4.35
H -2.53 0.79 -4.35
H -0.26 3.39 -1.67
C 0.06 1.02 0.12
H -1.42 3.06 -4.36
H -4.02 1.75 -4.42
H 3.09 -0.60 1.31
C 0.76 -2.00 -0.89
C 0.63 0.69 1.50
C -0.60 2.39 0.20
H 3.57 -2.99 1.15
H 0.88 1.11 -0.60
H 0.10 3.11 0.64
N -2.75 2.31 -2.87
H 3.73 -2.05 3.40
H 3.03 -3.66 3.53
H 0.40 -0.51 3.92
H 0.13 -0.47 -2.24
C 2.26 -1.28 1.10
C 1.30 -0.78 3.36
C -0.30 -1.03 -1.40
H 0.98 -2.69 -1.71
H -1.11 -1.63 -1.83
H -0.13 0.98 2.23
H 2.18 -0.37 -0.86
H 0.19 -1.41 1.67
H -2.83 1.06 -0.38
SMILES: CN(C)[C@H]1CC[C@H]2C[C@@H]3CN(C=O)CC[C@H]3CCC[C@@H]2C1

31
C16H13NO
C 2.41 0.88 -2.48
H -3.59 0.27 0.47
C -3.90 2.41 0.82
C -0.42 0.11 0.73
C 1.44 -0.56 -0.80
C 2.63 -1.52 -2.68
C -0.82 -1.06 2.79
C 1.70 0.72 -1.31
H -2.96 0.42 2.96
C -1.17 -0.05 1.89
C 1.92 -1.67 -1.50
H 1.35 1.59 -0.77
C 0.66 -0.73 0.45
H -0.69 0.88 0.02
C 2.88 -0.24 -3.17
H 0.52 -2.67 3.23
C 3.62 -0.07 -4.39
H -3.80 3.16 1.59
C 0.26 -1.89 2.53
H 2.61 1.87 -2.87
H -4.81 2.44 0.23
O -2.71 2.15 0.08
H 1.84 -2.38 1.17
C -2.33 0.87 2.18
H 2.99 -2.38 -3.22
H -1.97 1.83 2.56
H 1.71 -2.66 -1.13
C 1.00 -1.74 1.36
C -3.19 1.14 0.98
N 4.21 0.06 -5.38
H -1.40 -1.19 3.69
SMILES: N#Cc1ccc(-c2cccc(C[C@H]3CO3)c2)cc1